Enthalpies of isomers, computed (isolated molecules, 298.15 K)

C11H16O4S (±0.3 kcal/mol):

| isomer | enthalpy above the lowest of these (kcal/mol) |
| --- | --- |
| COc1ccc([C@@H](O)[C@@H](O)C[S@](C)=O)cc1 | 0.0 |
| COc1ccc([C@@H](O)[C@@H](O)C[S@@](C)=O)cc1 | 0.3 |
| COc1ccc([C@@H](O)[C@H](O)C[S@](C)=O)cc1 | 0.5 |
| COc1ccc([C@@H](O)[C@H](O)C[S@@](C)=O)cc1 | 0.7 |

C13H11F3N2 (±0.8 kcal/mol):

| isomer | enthalpy above the lowest of these (kcal/mol) |
| --- | --- |
| NCc1ncccc1-c1ccc(C(F)(F)F)cc1 | 0.0 |
| C[C@@H](c1ccccc1)c1ccnc(C(F)(F)F)n1 | 2.0 |
| C=CCc1cc(-c2ccc(C(F)(F)F)cc2)[nH]n1 | 20.0 |
| CC#CC[C@@](N)(C#N)c1ccc(C(F)(F)F)cc1 | 40.7 |
| C#CCC[C@@](N)(C#N)c1ccc(C(F)(F)F)cc1 | 45.0 |

C12H13ClO2 (±0.2 kcal/mol):

| isomer | enthalpy above the lowest of these (kcal/mol) |
| --- | --- |
| O=C(O)C[C@@H]1CC[C@H]1c1ccc(Cl)cc1 | 0.0 |
| O=C(O)C[C@@H]1CC[C@@H]1c1ccc(Cl)cc1 | 0.3 |